Computed conformers (gas phase, atoms numbered as in the SMILES, hydrogens last, from a machine-learned potential, ±0.4 kJ/mol)

C[C@@H](CN)COc1ccccc1:

| conformer | shape | relative energy (kJ/mol) |
| --- | --- | --- |
| 1 | C1-C2-C3-N4 178°; C2-C3-N4-H19 -81°; C1-C2-C5-O6 -67°; C2-C5-O6-C7 179°; C5-O6-C7-C8 2° | 0.00 |
| 2 | C1-C2-C3-N4 68°; C2-C3-N4-H19 85°; C1-C2-C5-O6 -178°; C2-C5-O6-C7 180°; C5-O6-C7-C8 178° | 0.32 |
| 3 | C1-C2-C3-N4 -172°; C2-C3-N4-H19 -167°; C1-C2-C5-O6 -59°; C2-C5-O6-C7 179°; C5-O6-C7-C8 2° | 0.43 |
| 4 | C1-C2-C3-N4 -175°; C2-C3-N4-H19 -173°; C1-C2-C5-O6 61°; C2-C5-O6-C7 180°; C5-O6-C7-C8 179° | 0.67 |
| 5 | C1-C2-C3-N4 -62°; C2-C3-N4-H19 76°; C1-C2-C5-O6 176°; C2-C5-O6-C7 179°; C5-O6-C7-C8 0° | 2.33 |

C#CC[P@@](C)c1cnccc1Br:

| conformer | shape | relative energy (kJ/mol) |
| --- | --- | --- |
| 1 | C2-C3-P4-C5 -52°; C3-P4-C6-C7 -102° | 0.00 |
| 2 | C2-C3-P4-C5 68°; C3-P4-C6-C7 -106° | 4.88 |
| 3 | C2-C3-P4-C5 -41°; C3-P4-C6-C7 5° | 5.97 |
| 4 | C2-C3-P4-C5 -169°; C3-P4-C6-C7 -61° | 13.51 |
| 5 | C2-C3-P4-C5 69°; C3-P4-C6-C7 127° | 15.05 |

N[C@@](O)(CCO)c1ccco1:

| conformer | shape | relative energy (kJ/mol) |
| --- | --- | --- |
| 1 | H12-N1-C2-O3 -59°; N1-C2-O3-H14 -167°; N1-C2-C4-C5 63°; C2-C4-C5-O6 -66°; C4-C5-O6-H19 48°; hydrogen bond O6-H···N1 2.04 Å | 0.00 |
| 2 | H12-N1-C2-O3 -59°; N1-C2-O3-H14 158°; N1-C2-C4-C5 173°; C2-C4-C5-O6 63°; C4-C5-O6-H19 -171°; hydrogen bond O3-H···O6 1.91 Å | 3.99 |
| 3 | H12-N1-C2-O3 -84°; N1-C2-O3-H14 -37°; N1-C2-C4-C5 -174°; C2-C4-C5-O6 73°; C4-C5-O6-H19 -49°; hydrogen bond O6-H···O3 2.00 Å | 5.57 |
| 4 | H12-N1-C2-O3 -45°; N1-C2-O3-H14 -72°; N1-C2-C4-C5 53°; C2-C4-C5-O6 -70°; C4-C5-O6-H19 55°; hydrogen bond O6-H···N1 2.03 Å | 6.18 |
| 5 | H12-N1-C2-O3 167°; N1-C2-O3-H14 81°; N1-C2-C4-C5 -54°; C2-C4-C5-O6 -63°; C4-C5-O6-H19 166°; hydrogen bond O3-H···O6 1.90 Å | 6.96 |